**Dissociation curves, computed (gas phase, molecules kept rigid in the shapes that they have in contact, zero with the same shapes far apart, machine-learned potential, ±0.4 kJ/mol)**

P/C=C/S and Nc1ccccc1, P···C:

distance (Å): interaction energy (kJ/mol)
- 3.42: -18.9
- 3.62: -26.2
- 3.82: -27.9
- 4.02: -26.8
- 4.22: -24.3
- 4.52: -19.8
- 4.82: -15.6
- 5.32: -10.2
- 5.82: -6.7
- 6.82: -2.8
- 7.82: -1.3
- 9.82: -0.4

CS and c1ccccc1, S···C:

- 3.61: -7.4
- 3.81: -12.8
- 4.01: -14.1
- 4.21: -13.4
- 4.41: -11.9
- 4.71: -9.3
- 5.01: -7.0
- 5.51: -4.4
- 6.01: -2.7
- 7.01: -1.1
- 8.01: -0.6
- 10.01: -0.2

CC/C=C/CO and CCl, H···Cl:

- 2.15: -7.6
- 2.35: -17.0
- 2.55: -19.0
- 2.75: -17.9
- 2.95: -15.6
- 3.25: -11.9
- 3.55: -8.9
- 4.05: -5.4
- 4.55: -3.5
- 5.55: -1.6
- 6.55: -0.9
- 8.55: -0.3